Electron affinities of radicals (computed, isolated molecules, 298.15 K, ±3 kJ/mol)

| radical | anion | electron affinity (kJ/mol) |
| --- | --- | --- |
| [CH2]C(=O)NC1CCC(=O)C(Cc2ccccc2)C1 | [CH2-]C(=O)NC1CCC(=O)C(Cc2ccccc2)C1 | 190.7 |
| CC(=O)[N]C1CCC(=O)C(Cc2ccccc2)C1 | CC(=O)[N-]C1CCC(=O)C(Cc2ccccc2)C1 | 298.5 |
| CC(=O)NC1C[CH]C(=O)C(Cc2ccccc2)C1 | CC(=O)NC1C[CH-]C(=O)C(Cc2ccccc2)C1 | 201.4 |
| CC(=O)NC1CCC(=O)[C](Cc2ccccc2)C1 | CC(=O)NC1CCC(=O)[C-](Cc2ccccc2)C1 | 194.6 |